Distorted molecules: computed positions (nm) and forces (kJ/mol/nm, ±9); atoms in the order of the SMILES, hydrogens last

**NCc1ccccc1**

Energy above the relaxed shape: 478.1 kJ/mol

atom,x (nm),y (nm),z (nm),Fx (kJ/mol/nm),Fy (kJ/mol/nm),Fz (kJ/mol/nm)
N1,-0.2700,0.0862,-0.0749,3089,-2710,-8990
C2,-0.1602,-0.0364,-0.0859,-9311,-1379,2013
C3,-0.0406,-0.0267,-0.0309,8912,1453,4762
C4,0.0673,0.0157,-0.1049,2787,1522,2062
C5,0.2051,0.0400,-0.0295,-3950,3114,-15626
C6,0.2163,0.0108,0.0835,4173,-5406,17487
C7,0.1183,-0.0560,0.1694,-1335,2120,-3487
C8,-0.0052,-0.0605,0.1147,-2442,-1139,-1784
H9,-0.2019,0.1570,-0.1123,-1234,-230,-23
H10,-0.2602,0.1027,0.0107,251,1788,9231
H11,-0.1450,-0.0542,-0.1811,-95,-634,-4752
H12,-0.2105,-0.1308,-0.0423,147,1428,-703
H13,0.0663,0.0607,-0.2050,-396,-646,239
H14,0.2824,0.0831,-0.0922,-29,-72,132
H15,0.3141,0.0046,0.1557,-1499,1010,-2449
H16,0.1350,-0.0700,0.2702,468,-655,1713
H17,-0.0907,-0.1098,0.1639,464,438,178

Bond to hydrogen, length, relaxed length, force on H away from its neighbour:
N1–H9 0.1051 0.1012 -946
N1–H10 0.0877 0.1013 9372
C2–H11 0.0980 0.1090 4715
C2–H12 0.1155 0.1090 -1496
C4–H13 0.1098 0.1084 -479
C5–H14 0.1085 0.1081 -126
C6–H15 0.1217 0.1081 -2708
C7–H16 0.1031 0.1082 1839
C8–H17 0.1103 0.1083 -476

**CC#C[C@H](O)/C=C/C(=O)c1ccccc1**

Energy above the relaxed shape: 295.9 kJ/mol

atom,x (nm),y (nm),z (nm),Fx (kJ/mol/nm),Fy (kJ/mol/nm),Fz (kJ/mol/nm)
C1,-0.2585,-0.3376,-0.3936,-5699,2132,1152
C2,-0.2545,-0.2726,-0.2611,-188,-2740,-5713
C3,-0.2461,-0.2179,-0.1597,277,2231,3302
C4,-0.2383,-0.1497,-0.0382,652,2492,4018
O5,-0.2979,-0.0100,-0.0322,-341,-2080,-1348
C6,-0.0966,-0.1379,0.0244,-4618,7490,-2630
C7,-0.0377,-0.0192,0.0397,816,1662,1062
C8,0.1152,-0.0168,0.0849,-6468,3209,-1116
O9,0.1671,-0.1184,0.0798,4124,-5737,31
C10,0.1740,0.1067,0.1249,-3987,3614,894
C11,0.3050,0.1149,0.1410,3274,-2112,-1245
C12,0.3700,0.2270,0.1749,2143,3735,1474
C13,0.2992,0.3480,0.2105,1445,-4537,-1489
C14,0.1663,0.3378,0.1994,-3732,1129,306
C15,0.0942,0.2268,0.1552,7213,-2191,-114
H16,-0.3149,-0.2677,-0.4702,969,-1479,1495
H17,-0.3104,-0.4329,-0.3824,-207,144,-298
H18,-0.1695,-0.3562,-0.4285,4772,-790,-1780
H19,-0.2853,-0.2050,0.0426,-823,-283,-172
H20,-0.3788,-0.0151,-0.0888,1008,76,715
H21,-0.0446,-0.2144,0.0330,4247,-6915,856
H22,-0.0916,0.0783,0.0316,354,-1129,-232
H23,0.3640,0.0284,0.1071,-233,270,496
H24,0.4823,0.2327,0.1810,-1290,-359,-165
H25,0.3507,0.4311,0.2387,1077,2104,764
H26,0.1024,0.4209,0.2303,307,35,-146
H27,-0.0028,0.2238,0.1557,-5092,32,-118

Bond to hydrogen, length, relaxed length, force on H away from its neighbour:
C1–H16 0.1180 0.1087 -2309
C1–H17 0.1091 0.1088 -58
C1–H18 0.0974 0.1088 5150
C4–H19 0.1086 0.1098 372
O5–H20 0.0989 0.0958 -1238
C6–H21 0.0929 0.1084 8151
C7–H22 0.1117 0.1078 -1139
C11–H23 0.1101 0.1080 -490
C12–H24 0.1126 0.1081 -1314
C13–H25 0.1018 0.1080 2475
C14–H26 0.1093 0.1080 -194
C15–H27 0.0970 0.1080 5088

**C#CCc1ccc(SC)s1**

Energy above the relaxed shape: 281.4 kJ/mol

atom,x (nm),y (nm),z (nm),Fx (kJ/mol/nm),Fy (kJ/mol/nm),Fz (kJ/mol/nm)
C1,-0.3182,-0.1801,-0.1242,-1298,-5699,-2123
C2,-0.2994,-0.0727,-0.0890,2156,6999,2734
C3,-0.2514,0.0577,-0.0376,271,-6575,9002
C4,-0.1071,0.0678,0.0174,-3323,2729,-4781
C5,-0.0356,0.1729,-0.0387,3490,-1944,2247
C6,0.1057,0.1620,0.0020,-2947,-2822,2058
C7,0.1214,0.0536,0.0873,-169,-1272,245
S8,0.2651,0.0010,0.1780,-183,-972,-1775
C9,0.3311,-0.1360,0.0579,-611,987,-1324
S10,-0.0382,-0.0503,0.1034,3580,618,1095
H11,-0.3421,-0.2730,-0.1650,-134,-704,-169
H12,-0.3151,0.0899,0.0610,847,-1130,-1959
H13,-0.2737,0.1275,-0.0921,-1681,7106,-6130
H14,-0.0528,0.2485,-0.1074,-1478,923,-1036
H15,0.1867,0.2248,-0.0075,1323,1457,-644
H16,0.4209,-0.1715,0.1077,82,12,-98
H17,0.3601,-0.0861,-0.0492,-862,-1257,2619
H18,0.2574,-0.2237,0.0484,935,1546,37

Bond to hydrogen, length, relaxed length, force on H away from its neighbour:
C1–H11 0.1042 0.1062 724
C3–H12 0.1217 0.1093 -2329
C3–H13 0.0913 0.1089 9500
C5–H14 0.1036 0.1079 1606
C6–H15 0.1029 0.1079 1989
C9–H16 0.1086 0.1088 19
C9–H17 0.1217 0.1086 -3027
C9–H18 0.1149 0.1086 -1782

**CSCC(=O)/C=C\O**

Energy above the relaxed shape: 669.5 kJ/mol

atom,x (nm),y (nm),z (nm),Fx (kJ/mol/nm),Fy (kJ/mol/nm),Fz (kJ/mol/nm)
C1,0.0029,-0.0864,0.2185,-2659,-9478,-1151
S2,-0.0877,0.0434,0.2059,-3949,4450,-1214
C3,0.0181,0.1245,0.0868,-8683,895,-4459
C4,0.0379,0.0436,-0.0387,4467,-252,233
O5,0.1574,-0.0043,-0.0614,-3123,363,537
C6,-0.0585,0.0477,-0.1355,-5428,-2657,-6350
C7,-0.0784,-0.0367,-0.2668,17648,-3788,19275
O8,0.0517,-0.1138,-0.2847,-3167,1702,328
H9,-0.0504,-0.1745,0.2816,24,1909,-1056
H10,0.0707,-0.0783,0.2834,6167,980,4209
H11,0.0304,-0.1584,0.1390,85,1193,-414
H12,0.1025,0.1314,0.1242,7703,1569,3526
H13,-0.0414,0.2224,0.0557,1683,-1655,822
H14,-0.1533,0.1019,-0.1233,626,144,627
H15,-0.1257,-0.0092,-0.3303,-10133,4738,-13668
H16,0.1106,-0.0900,-0.2024,-1260,-113,-1245

Bond to hydrogen, length, relaxed length, force on H away from its neighbour:
C1–H9 0.1208 0.1087 -1955
C1–H10 0.0942 0.1087 7422
C1–H11 0.1107 0.1086 -457
C3–H12 0.0926 0.1087 8564
C3–H13 0.1187 0.1089 -2424
C6–H14 0.1099 0.1078 -399
C7–H15 0.0838 0.1081 17627
O8–H16 0.1040 0.0988 -1725

**O=C(CCc1ccccc1)OCCl**

Energy above the relaxed shape: 366.6 kJ/mol

atom,x (nm),y (nm),z (nm),Fx (kJ/mol/nm),Fy (kJ/mol/nm),Fz (kJ/mol/nm)
O1,-0.1759,-0.0093,-0.1498,36,-52,-27
C2,-0.0642,0.0209,-0.1812,-103,49,74
C3,0.0579,-0.0658,-0.1685,-12,-13,-631
C4,0.0446,-0.1678,-0.0555,1564,-2449,-5332
C5,0.0823,-0.1112,0.0598,-12034,2558,6515
C6,0.1681,-0.0665,0.1388,6817,402,307
C7,0.1715,-0.0024,0.2621,-1359,796,1629
C8,0.0528,0.0271,0.3285,1886,49,-83
C9,-0.0687,-0.0083,0.2709,-739,-1025,-1890
C10,-0.0716,-0.0725,0.1475,2461,79,-304
O11,-0.0325,0.1411,-0.2368,51,-28,11
C12,-0.1410,0.2267,-0.2606,-34,0,6
Cl13,-0.2195,0.1897,-0.4158,10,-3,1
H14,0.1450,-0.0020,-0.1547,-5,-40,-8
H15,0.0699,-0.1162,-0.2648,-51,41,-26
H16,-0.0480,-0.2235,-0.0687,-29,254,726
H17,0.1273,-0.2384,-0.0633,68,-790,-1289
H18,0.2609,-0.0899,0.0879,1486,383,637
H19,0.2664,0.0243,0.3064,-50,-73,-130
H20,0.0550,0.0769,0.4243,56,5,13
H21,-0.1613,0.0139,0.3219,-76,-18,10
H22,-0.1662,-0.0990,0.1024,42,-127,-198
H23,-0.1008,0.3269,-0.2676,6,1,-2
H24,-0.2164,0.2166,-0.1834,8,0,-5

Bond to hydrogen, length, relaxed length, force on H away from its neighbour:
C3–H14 0.1088 0.1088 -28
C3–H15 0.1094 0.1094 -2
C4–H16 0.1089 0.1089 -193
C4–H17 0.1090 0.1090 655
C6–H18 0.1084 0.1084 890
C7–H19 0.1081 0.1081 -115
C8–H20 0.1080 0.1080 15
C9–H21 0.1080 0.1080 66
C10–H22 0.1081 0.1081 77
C12–H23 0.1082 0.1082 3
C12–H24 0.1084 0.1084 -9

**C/N=C(/COc1ccccc1)C1CC1**

Energy above the relaxed shape: 283.0 kJ/mol

atom,x (nm),y (nm),z (nm),Fx (kJ/mol/nm),Fy (kJ/mol/nm),Fz (kJ/mol/nm)
C1,-0.3254,0.0070,0.1141,-24,-7,-1
N2,-0.2434,0.0394,-0.0018,-40,26,15
C3,-0.1566,-0.0455,-0.0411,41,-12,-12
C4,-0.0796,-0.0069,-0.1654,25,-20,11
O5,0.0614,-0.0202,-0.1530,-64,-79,-65
C6,0.1276,0.0738,-0.0792,-81,-21,-11
C7,0.0662,0.1797,-0.0129,-1521,-171,-303
C8,0.1453,0.2694,0.0588,-7357,-215,-1063
C9,0.2649,0.2333,0.0487,8573,9673,7713
C10,0.3429,0.1475,-0.0008,1879,-5789,-3758
C11,0.2661,0.0575,-0.0726,294,-1351,-914
C12,-0.1328,-0.1780,0.0214,3,-26,-19
C13,0.0028,-0.2155,0.0786,-14,-4,1
C14,-0.0475,-0.2841,-0.0440,17,46,-21
H15,-0.3849,0.0941,0.1401,7,-4,0
H16,-0.2647,-0.0209,0.2004,3,-4,3
H17,-0.3939,-0.0754,0.0925,9,15,5
H18,-0.1076,0.0946,-0.1932,-3,8,-3
H19,-0.1063,-0.0745,-0.2465,-2,-1,-4
H20,-0.0410,0.1924,-0.0150,-108,-131,-106
H21,0.0974,0.3517,0.1102,566,-27,49
H22,0.3431,0.3248,0.1212,-1884,-2212,-1743
H23,0.4502,0.1345,0.0032,-195,446,289
H24,0.3110,-0.0256,-0.1251,-119,-119,-91
H25,-0.2167,-0.2153,0.0782,9,1,0
H26,0.0831,-0.1446,0.0668,-1,-1,-4
H27,0.0018,-0.2696,0.1720,2,3,2
H28,-0.0823,-0.3858,-0.0354,-3,-21,7
H29,0.0011,-0.2593,-0.1371,-12,-5,26

Bond to hydrogen, length, relaxed length, force on H away from its neighbour:
C1–H15 0.1086 0.1086 -7
C1–H16 0.1091 0.1091 5
C1–H17 0.1093 0.1093 -18
C4–H18 0.1089 0.1089 9
C4–H19 0.1089 0.1089 4
C7–H20 0.1080 0.1080 94
C8–H21 0.1082 0.1082 -248
C9–H22 0.1405 0.1080 -3388
C10–H23 0.1082 0.1082 -236
C11–H24 0.1081 0.1081 86
C12–H25 0.1080 0.1080 -7
C13–H26 0.1078 0.1078 -1
C13–H27 0.1079 0.1079 0
C14–H28 0.1078 0.1078 21
C14–H29 0.1079 0.1079 -29

**CC(=O)NCC(=O)/N=C/C(F)F**

Energy above the relaxed shape: 651.4 kJ/mol

atom,x (nm),y (nm),z (nm),Fx (kJ/mol/nm),Fy (kJ/mol/nm),Fz (kJ/mol/nm)
C1,-0.2468,0.2170,0.1349,6487,-1855,5698
C2,-0.1315,0.1210,0.0672,3261,17795,3490
O3,-0.1396,0.0193,0.0346,-1955,-14726,-4225
N4,-0.0017,0.1972,0.0353,-4061,-6127,-3018
C5,0.0856,0.1241,-0.0649,854,2627,8858
C6,0.1285,0.0147,0.0320,2316,-1317,5621
O7,0.1559,0.0174,0.1636,-1458,605,-6230
N8,0.1555,-0.1021,-0.0310,-2499,-4864,-2530
C9,0.0686,-0.2061,-0.0572,10463,4529,-1984
C10,0.1035,-0.3311,-0.1261,3382,2082,-2470
F11,0.0013,-0.3338,-0.2302,2029,-1133,1923
F12,0.1062,-0.4331,-0.0385,-939,-28,-962
H13,-0.1974,0.3157,0.1890,-1397,-2236,-1975
H14,-0.3187,0.2258,0.0657,-2860,492,-1797
H15,-0.2564,0.1441,0.2301,-1091,1700,-2030
H16,0.0054,0.2828,0.0689,922,4527,1048
H17,0.0610,0.0802,-0.1473,-2975,-2015,-4666
H18,0.1636,0.1893,-0.0867,1627,967,-164
H19,-0.0081,-0.2139,-0.0089,-8740,-92,4958
H20,0.2207,-0.3149,-0.1695,-3365,-932,452

Bond to hydrogen, length, relaxed length, force on H away from its neighbour:
C1–H13 0.1229 0.1087 -3226
C1–H14 0.1002 0.1089 3337
C1–H15 0.1203 0.1086 -2550
N4–H16 0.0922 0.1002 4654
C5–H17 0.0966 0.1088 5656
C5–H18 0.1040 0.1090 1861
C9–H19 0.0910 0.1090 10009
C10–H20 0.1260 0.1088 -3405

**CN(C)[C@H]1C=CCC1**

Energy above the relaxed shape: 91.6 kJ/mol

atom,x (nm),y (nm),z (nm),Fx (kJ/mol/nm),Fy (kJ/mol/nm),Fz (kJ/mol/nm)
C1,-0.0269,-0.0910,0.2271,-5171,514,-3815
N2,0.0362,-0.0077,0.1282,1455,320,-829
C3,0.1454,-0.0815,0.0615,373,1815,-407
C4,-0.0551,0.0635,0.0323,2282,469,786
C5,0.0254,0.1739,-0.0390,-1069,-2615,-2627
C6,0.0356,0.1469,-0.1733,530,1335,1557
C7,-0.0345,0.0212,-0.2071,-96,-1833,-1412
C8,-0.1124,-0.0190,-0.0830,125,1082,1080
H9,-0.1114,-0.0341,0.2757,1161,-366,-11
H10,-0.0907,-0.1729,0.1674,1188,768,1287
H11,0.0360,-0.1370,0.2915,1933,-1094,1881
H12,0.1131,-0.1647,0.0020,-425,-736,-357
H13,0.2141,-0.1161,0.1357,296,-369,564
H14,0.2080,-0.0157,-0.0062,-961,-440,720
H15,-0.1220,0.1098,0.1018,-1061,183,34
H16,0.0729,0.2503,0.0100,836,1709,1119
H17,0.0865,0.2131,-0.2479,-449,-827,799
H18,-0.1078,0.0390,-0.2885,661,-378,83
H19,0.0360,-0.0671,-0.2352,-947,1619,65
H20,-0.2161,0.0052,-0.0896,-763,157,-364
H21,-0.1065,-0.1200,-0.0530,104,-1311,-149

Bond to hydrogen, length, relaxed length, force on H away from its neighbour:
C1–H9 0.1129 0.1089 -1058
C1–H10 0.1198 0.1101 -1800
C1–H11 0.1011 0.1089 2899
C3–H12 0.1073 0.1101 897
C3–H13 0.1069 0.1089 701
C3–H14 0.1133 0.1087 -1217
C4–H15 0.1070 0.1092 765
C5–H16 0.1024 0.1081 2197
C6–H17 0.1120 0.1082 -1225
C7–H18 0.1110 0.1091 -558
C7–H19 0.1164 0.1094 -1817
C8–H20 0.1067 0.1088 800
C8–H21 0.1055 0.1090 1218